# Computed conformers of C1C[C@@H](NC[C@]23CCSCC[C@@H]2CCO3)CCOCN1 (isolated molecules, atoms numbered as in the SMILES, hydrogens last, ±0.1 kcal/mol)

| conformer | shape | ΔE (kcal/mol) |
| --- | --- | --- |
| 1 | C2-C3-N4-C5 -163°; C3-N4-C5-C6 -173°; N4-C5-C6-C7 -58° | 0.00 |
| 2 | C2-C3-N4-C5 -174°; C3-N4-C5-C6 -178°; N4-C5-C6-C7 -57° | 1.39 |
| 3 | C2-C3-N4-C5 -62°; C3-N4-C5-C6 -131°; N4-C5-C6-C7 60° | 2.43 |
| 4 | C2-C3-N4-C5 -171°; C3-N4-C5-C6 168°; N4-C5-C6-C7 -57° | 2.45 |
| 5 | C2-C3-N4-C5 -163°; C3-N4-C5-C6 171°; N4-C5-C6-C7 -166° | 2.67 |